Relaxed molecules, computed positions (Å). Atoms in no particular order

Positions:
H1 0.689 -0.729 -1.067
C2 -0.604 0.247 0.428
C3 1.733 0.988 0.891
O4 2.503 1.639 1.567
H5 2.112 0.385 0.051
Cl6 -1.051 -2.295 -2.666
H7 -1.647 0.308 0.718
C8 -0.322 -0.610 -0.705
C9 -1.312 -1.267 -1.319
H10 -0.044 1.570 1.971
C11 0.290 0.962 1.142
H12 -2.346 -1.198 -1.012

Bonds of each atom but hydrogen, with their lengths:
C2: H7 1.084, C8 1.448, C11 1.349
C3: O4 1.214, H5 1.101, C11 1.465
O4: C3 1.214
Cl6: C9 1.714
C8: H1 1.080, C2 1.448, C9 1.337
C9: Cl6 1.714, C8 1.337, H12 1.081
C11: C2 1.349, C3 1.465, H10 1.081

Double bonds: C2=C11, C3=O4, C8=C9

SMILES: O=C/C=C\C=C\Cl

Atoms in the order of the SMILES: O4, C3, C11, C2, C8, C9, Cl6


Positions:
H1 -0.725 1.944 0.810
H2 -0.551 1.449 -1.891
C3 -1.045 1.027 0.310
H4 1.848 -1.281 -1.669
H5 -2.129 1.078 0.213
H6 -1.322 -1.022 0.951
C7 0.612 -0.066 -0.928
H8 1.594 -0.254 0.974
C9 -0.347 0.859 -1.011
O10 1.489 -0.416 -1.895
Cl11 0.966 -2.417 0.406
H12 -0.503 -0.048 2.172
C13 0.715 -0.633 0.455
C14 -0.603 -0.220 1.103

Bonds of each atom but hydrogen, with their lengths:
C3: H1 1.092, H5 1.090, C9 1.503, C14 1.542
C7: C9 1.335, O10 1.352, C13 1.498
C9: H2 1.079, C3 1.503, C7 1.335
O10: H4 0.963, C7 1.352
Cl11: C13 1.802
C13: C7 1.498, H8 1.089, Cl11 1.802, C14 1.526
C14: C3 1.542, H6 1.088, H12 1.087, C13 1.526

Double bond: C7=C9

SMILES: OC1=CCC[C@H]1Cl

Atoms in the order of the SMILES: O10, C7, C9, C3, C14, C13, Cl11